# Computed bonds broken and formed (gas phase, 298.15 K, bond dissociation enthalpies in kcal/mol, ±0.5 kcal/mol)

NCNS(=O)(=O)CC1CC1 + hydrogen chloride (Cl) -> NC(Cl)NS(=O)(=O)CC1CC1 + hydrogen ([H][H]); broken C-H in NCNS(=O)(=O)CC1CC1 94.1, Cl-H in hydrogen chloride (Cl) 103.0; formed C-Cl in NC(Cl)NS(=O)(=O)CC1CC1 81.1, H-H in hydrogen ([H][H]) 104.1; ΔH 197.1 - 185.2 = 11.9 kcal/mol